Distorted molecules, calculated positions (Å), displacements from the relaxed shape (Å), forces (kJ/mol/Å, ±0.9) and work on the way back, half of force times distance (kJ/mol). Atoms in the order of the SMILES, hydrogens last

NCCC(=O)COC(F)(F)F

atom x y z dx dy dz Fx Fy Fz work
N1 1.415 0.748 2.521 -0.036 0.095 -0.027 170.6 97.8 72.1 -0.6
C2 0.636 -0.319 2.098 0.037 0.142 -0.041 -264.3 -631.6 44.1 50.6
C3 -0.278 -0.168 0.824 -0.094 -0.081 -0.070 267.5 254.0 125.0 27.2
C4 0.642 0.133 -0.368 -0.067 -0.024 -0.077 519.0 -61.3 277.1 27.3
O5 1.981 0.016 -0.305 0.079 0.063 -0.019 -651.1 55.4 -47.4 23.5
C6 0.010 0.732 -1.517 -0.089 -0.027 0.031 360.3 14.2 -461.3 23.4
O7 -1.358 0.666 -1.666 -0.032 0.031 -0.057 -92.5 -66.2 57.8 1.2
C8 -1.820 -0.436 -2.332 -0.052 -0.008 -0.039 8.7 113.0 198.8 4.6
F9 -1.264 -1.551 -1.858 -0.029 0.026 -0.006 20.8 -15.0 -54.0 0.3
F10 -1.622 -0.247 -3.573 -0.143 0.105 0.022 116.2 -69.6 -289.7 15.1
F11 -3.103 -0.522 -2.185 -0.025 -0.026 -0.026 -134.8 -13.4 82.3 -0.8
H12 2.245 0.861 1.907 -0.015 0.170 -0.036 -74.1 -16.3 77.8 2.2
H13 1.713 0.508 3.496 -0.080 0.003 0.008 -4.8 68.8 -139.0 0.3
H14 -0.057 -0.676 2.965 0.052 -0.015 0.023 66.5 119.5 -122.7 0.6
H15 1.134 -1.394 1.990 -0.019 -0.009 0.041 -4.2 202.3 -19.6 1.3
H16 -0.988 -0.928 0.575 -0.093 -0.057 -0.048 -27.4 -51.6 31.7 -2.0
H17 -0.773 0.800 1.090 -0.002 -0.017 0.024 -24.2 -60.4 -85.1 0.5
H18 0.743 0.258 -2.435 0.169 -0.063 -0.011 -239.6 80.2 172.1 23.7
H19 0.305 1.776 -1.707 0.001 -0.051 -0.170 -12.6 -19.7 79.8 6.3

Sum of the work: 204.8 kJ/mol. Energy above the relaxed shape: 216.0 kJ/mol

C=CCC[C@H](CC#N)N=O

atom x y z dx dy dz Fx Fy Fz work
C1 -2.166 1.729 -0.748 -0.030 -0.006 0.018 111.0 -8.8 -149.7 3.0
C2 -1.333 1.584 0.278 -0.024 -0.024 0.008 212.5 62.9 -320.8 4.6
C3 0.207 1.624 0.135 0.023 -0.017 -0.030 -133.2 40.3 -47.5 1.2
C4 0.818 0.305 0.574 -0.009 -0.011 -0.009 104.8 -70.0 -29.7 0.0
C5 0.474 -0.926 -0.340 -0.013 -0.090 0.017 -114.3 247.4 -50.4 10.8
C6 0.917 -2.256 0.163 -0.060 -0.071 -0.008 207.0 129.6 122.3 11.3
C7 0.367 -2.540 1.476 0.038 -0.012 0.042 56.8 10.6 -235.6 3.9
N8 -0.190 -2.866 2.408 0.006 -0.096 -0.028 -110.5 -56.1 240.3 1.0
N9 1.225 -0.638 -1.598 -0.027 -0.036 0.017 232.6 -118.5 160.6 -0.4
O10 0.612 -0.202 -2.497 0.043 0.019 0.035 -161.9 85.9 -149.8 5.3
H11 -3.218 1.687 -0.686 -0.009 -0.015 -0.048 -95.9 2.4 43.9 0.6
H12 -1.798 1.836 -1.799 -0.042 -0.041 -0.030 -11.0 -6.0 108.3 1.3
H13 -1.667 1.490 1.223 0.053 0.036 -0.040 -119.1 -42.8 295.7 9.8
H14 0.553 2.390 0.823 -0.024 -0.034 0.007 19.5 10.6 9.5 0.4
H15 0.482 1.986 -0.887 0.008 0.086 -0.033 -13.2 -61.9 70.6 3.9
H16 1.927 0.403 0.650 0.013 -0.017 0.027 -57.9 -13.3 -25.5 0.6
H17 0.504 0.101 1.593 0.013 0.056 0.008 -25.5 -20.2 9.2 0.7
H18 -0.581 -0.838 -0.633 -0.003 0.018 -0.044 2.1 -38.8 37.9 1.2
H19 2.034 -2.135 0.314 -0.022 0.014 -0.010 -100.7 -59.5 -46.3 -0.9
H20 0.675 -3.004 -0.546 -0.096 -0.030 0.006 -3.2 -93.8 -43.1 -1.4

Sum of the work: 56.8 kJ/mol. Energy above the relaxed shape: 56.8 kJ/mol

C=CO[C@H](/C=C\C(=O)O)c1ccco1

atom x y z dx dy dz Fx Fy Fz work
C1 0.433 3.055 0.195 -0.043 0.023 0.044 6.5 -128.1 -199.4 6.0
C2 0.316 2.573 -1.076 -0.011 -0.064 0.037 -3.7 721.4 38.3 22.4
O3 0.205 1.424 -1.588 -0.047 0.054 0.009 -6.6 -404.4 -12.8 10.8
C4 0.363 0.384 -0.620 -0.002 0.073 0.032 -93.3 -307.3 -288.5 15.7
C5 0.601 -0.899 -1.491 -0.017 0.015 -0.007 296.8 45.0 594.1 4.3
C6 1.300 -1.974 -1.050 -0.007 0.025 0.071 -143.3 -132.7 -449.6 17.1
C7 1.926 -2.182 0.208 -0.027 -0.020 0.014 57.7 -71.5 -188.1 1.4
O8 1.880 -1.436 1.103 -0.022 -0.041 -0.023 -43.8 260.3 355.9 8.9
O9 2.687 -3.256 0.214 0.045 0.064 -0.038 157.0 -167.7 289.4 7.3
C10 -0.853 0.019 0.127 0.022 -0.124 -0.034 -106.9 214.4 235.5 18.5
C11 -1.024 -0.031 1.516 0.068 0.016 0.030 -405.8 -119.9 -491.1 22.1
C12 -2.467 -0.280 1.581 0.038 -0.061 -0.056 -109.9 47.0 517.2 18.0
C13 -3.040 -0.080 0.396 -0.011 0.041 0.005 -59.2 -64.9 -23.5 1.1
O14 -2.094 0.082 -0.512 -0.044 -0.010 0.015 261.3 6.1 -143.1 6.9
H15 0.540 2.364 0.969 0.011 0.007 -0.020 -1.2 -70.9 134.1 1.6
H16 0.533 4.090 0.413 0.000 -0.002 0.068 -1.2 49.1 -22.9 0.8
H17 0.253 3.352 -1.911 0.001 0.009 0.016 7.6 -95.6 117.8 -0.5
H18 1.197 0.532 -0.003 0.002 0.042 -0.032 86.1 43.4 98.8 0.6
H19 0.209 -0.798 -2.378 0.041 0.085 0.090 -188.2 -1.8 -455.7 24.4
H20 1.403 -2.840 -1.827 -0.014 -0.014 -0.020 -15.3 152.5 157.5 2.5
H21 3.047 -3.310 1.197 0.016 0.046 0.061 -87.7 13.5 -281.2 9.0
H22 -0.333 -0.055 2.242 0.000 0.019 -0.005 215.5 -10.2 218.5 0.6
H23 -3.095 -0.401 2.592 -0.042 -0.016 0.046 156.0 19.0 -242.1 9.0
H24 -4.044 -0.133 -0.011 -0.014 0.035 -0.016 21.5 3.1 40.9 0.4

Sum of the work: 209.0 kJ/mol. Energy above the relaxed shape: 208.5 kJ/mol

C=C[C@H](S/C=C/COC)C(C)C

atom x y z dx dy dz Fx Fy Fz work
C1 -0.425 -0.998 -1.726 0.032 -0.012 0.008 77.7 -206.6 -266.6 -1.4
C2 -0.995 -0.201 -0.905 0.008 -0.008 -0.093 -90.3 220.5 329.9 16.6
C3 -0.533 1.143 -0.478 -0.032 -0.036 0.020 297.1 78.9 -298.9 9.2
S4 0.107 1.217 1.193 -0.002 -0.023 -0.033 -25.3 12.4 89.7 1.6
C5 1.440 0.105 1.129 0.013 0.007 0.036 110.5 17.3 -190.8 2.7
C6 1.822 -0.728 2.088 0.035 0.004 0.014 -97.9 3.2 44.2 1.4
C7 2.975 -1.654 1.988 -0.005 -0.024 0.012 119.2 106.1 -172.9 2.6
O8 2.646 -3.006 2.042 0.012 -0.007 -0.037 -4.7 2.0 97.0 1.8
C9 1.933 -3.443 0.928 -0.002 0.014 -0.014 -210.2 -122.4 111.3 1.4
C10 -1.498 2.283 -0.692 0.044 -0.012 -0.005 -222.7 -12.0 -62.7 4.7
C11 -2.774 2.063 0.150 0.034 -0.020 0.013 33.8 350.2 -28.0 3.1
C12 -1.929 2.469 -2.232 -0.048 0.027 -0.067 324.8 -341.0 320.2 23.1
H13 0.426 -0.661 -2.327 0.036 -0.003 -0.002 -27.2 -35.5 9.7 0.4
H14 -0.926 -1.958 -1.922 -0.086 0.021 -0.001 76.5 33.4 -0.5 2.9
H15 -1.737 -0.519 -0.215 0.100 0.030 0.005 -106.4 -70.2 2.2 6.4
H16 0.381 1.401 -1.190 0.024 -0.001 -0.052 -132.8 -42.2 126.3 4.9
H17 2.073 0.185 0.191 0.078 0.049 0.022 -79.8 -20.1 97.5 2.5
H18 1.217 -0.759 2.990 0.020 0.033 0.008 6.2 -19.7 4.6 0.2
H19 3.516 -1.430 0.991 0.007 0.012 -0.043 -57.5 -25.4 122.2 3.0
H20 3.666 -1.400 2.787 -0.003 0.042 -0.011 18.4 -47.6 14.7 1.1
H21 1.763 -4.541 1.092 0.032 -0.028 -0.007 -0.6 105.9 -18.7 1.4
H22 2.523 -3.334 0.080 -0.020 0.005 0.041 95.9 30.5 -179.4 4.6
H23 0.933 -2.927 0.773 -0.061 -0.006 -0.026 108.3 -45.4 27.4 3.5
H24 -1.037 3.168 -0.310 0.027 -0.050 0.037 40.8 67.8 0.6 1.1
H25 -3.468 2.964 0.081 -0.006 0.016 0.041 99.4 -76.6 6.5 0.8
H26 -2.521 1.961 1.176 0.068 0.020 -0.018 3.2 -32.6 89.6 1.0
H27 -3.371 1.304 -0.189 -0.010 0.093 0.028 -112.7 -224.5 -73.3 10.9
H28 -1.007 2.616 -2.745 -0.017 -0.026 0.015 40.3 13.2 -87.0 1.2
H29 -2.364 1.511 -2.457 -0.019 -0.021 0.089 -34.2 -11.3 -68.4 2.6
H30 -2.548 3.243 -2.298 0.032 -0.023 0.014 -249.9 291.8 -46.4 7.7

Sum of the work: 123.0 kJ/mol. Energy above the relaxed shape: 123.5 kJ/mol

O=CC[C@H](CC1CC1)C(=O)O

atom x y z dx dy dz Fx Fy Fz work
O1 1.633 3.044 1.059 -0.004 -0.038 0.021 -81.4 37.2 6.5 0.5
C2 0.423 3.169 1.104 -0.012 0.002 -0.011 69.2 -60.5 -4.2 0.5
C3 -0.525 2.107 0.631 -0.014 -0.005 0.011 123.0 56.0 -226.8 2.2
C4 0.179 0.913 -0.045 -0.007 -0.013 -0.018 -48.7 51.2 69.6 0.8
C5 -0.857 -0.080 -0.563 -0.005 -0.011 0.003 9.4 25.2 -24.0 0.2
C6 -0.200 -1.274 -1.206 0.049 0.009 0.013 -186.7 -42.0 25.4 4.6
C7 -1.095 -2.521 -1.354 -0.011 0.003 0.001 119.0 38.8 -32.3 0.6
C8 0.065 -2.474 -0.382 0.002 0.016 0.000 -72.7 -5.1 12.7 0.1
C9 1.059 0.235 0.954 0.002 0.000 -0.042 -42.7 -86.1 291.3 6.2
O10 0.736 -0.033 2.131 0.014 -0.047 -0.001 40.5 71.5 -252.9 1.3
O11 2.246 -0.139 0.483 0.005 0.012 -0.014 -43.1 56.1 -110.6 -1.0
H12 -0.077 4.051 1.526 -0.042 -0.005 -0.045 22.2 27.8 8.0 0.7
H13 -1.089 1.806 1.447 0.020 0.026 -0.027 -113.3 -71.4 155.9 4.2
H14 -1.212 2.587 -0.089 -0.005 0.008 -0.008 12.6 -17.9 23.0 0.2
H15 0.809 1.233 -0.858 -0.018 -0.033 -0.018 15.4 27.2 -27.3 0.3
H16 -1.488 -0.389 0.277 0.005 -0.003 0.016 3.8 -10.3 -12.1 0.1
H17 -1.501 0.460 -1.280 -0.013 -0.002 0.000 19.7 -28.1 18.8 0.1
H18 0.433 -1.080 -2.033 -0.006 -0.002 -0.005 56.2 18.2 -48.0 0.1
H19 -2.098 -2.472 -0.991 -0.013 0.023 -0.041 -33.5 11.0 31.4 0.3
H20 -0.982 -3.094 -2.264 -0.009 0.023 -0.015 7.3 -1.0 13.6 0.1
H21 0.925 -3.045 -0.596 -0.023 0.014 0.024 71.4 -55.2 -28.4 1.5
H22 -0.170 -2.436 0.666 0.006 0.002 -0.006 -8.7 12.5 22.3 0.1
H23 2.668 -0.585 1.199 -0.040 0.004 -0.020 60.9 -54.9 87.8 2.2

Sum of the work: 25.9 kJ/mol. Energy above the relaxed shape: 25.9 kJ/mol